## Enthalpies of isomers of C3H7BrOSi, calculated (gas phase, 298.15 K, from a machine-learned potential, ±0.007 eV)

isomer: relative enthalpy (eV)
O[C@@H]([SiH3])/C=C/Br: 0.019
O[C@@H]([SiH3])/C=C\Br: 0.000